## Conformers of C#CC/C=N/CC=C (computed, gas phase, atoms numbered as in the SMILES, hydrogens last, machine-learned potential, ±0.1 kcal/mol)

conformer: shape, relative energy (kcal/mol)
1: C2-C3-C4-N5 129°; C4-N5-C6-C7 -121°; N5-C6-C7-C8 126°, 0.00
2: C2-C3-C4-N5 -131°; C4-N5-C6-C7 -123°; N5-C6-C7-C8 127°, 0.08
3: C2-C3-C4-N5 -128°; C4-N5-C6-C7 -118°; N5-C6-C7-C8 5°, 0.08
4: C2-C3-C4-N5 -127°; C4-N5-C6-C7 -120°; N5-C6-C7-C8 128°, 0.08
5: C2-C3-C4-N5 -129°; C4-N5-C6-C7 119°; N5-C6-C7-C8 -5°, 0.10

17
C#CC/C=N/CC=C conformer 1, 0.00 kcal/mol
C -2.98 2.91 -0.92
C -2.17 2.41 -0.18
C -1.19 1.75 0.69
C -0.58 0.55 0.02
N 0.68 0.40 -0.02
C 1.17 -0.81 -0.66
C 2.00 -1.60 0.30
C 1.78 -2.88 0.58
H -3.69 3.38 -1.56
H -1.69 1.44 1.60
H -0.40 2.44 0.96
H -1.27 -0.18 -0.41
H 0.36 -1.43 -1.07
H 1.81 -0.49 -1.50
H 2.80 -1.06 0.79
H 0.97 -3.42 0.11
H 2.40 -3.42 1.27

17
C#CC/C=N/CC=C conformer 2, 0.08 kcal/mol
C 1.33 -2.26 2.88
C 0.72 -1.25 2.66
C -0.03 -0.03 2.36
C -0.55 -0.03 0.94
N -0.38 0.97 0.19
C -0.92 0.89 -1.16
C 0.16 1.12 -2.16
C 0.43 0.29 -3.17
H 1.87 -3.15 3.09
H -0.88 0.04 3.04
H 0.58 0.86 2.50
H -1.07 -0.93 0.61
H -1.67 1.68 -1.25
H -1.41 -0.07 -1.35
H 0.75 2.02 -2.03
H -0.14 -0.63 -3.31
H 1.21 0.50 -3.88

17
C#CC/C=N/CC=C conformer 3, 0.08 kcal/mol
C -2.62 2.48 -0.96
C -2.20 1.37 -1.18
C -1.67 0.02 -1.39
C -0.92 -0.48 -0.19
N 0.25 -0.95 -0.31
C 0.88 -1.42 0.91
C 2.13 -0.65 1.24
C 2.56 0.41 0.57
H -2.98 3.46 -0.79
H -1.01 -0.00 -2.25
H -2.51 -0.65 -1.60
H -1.44 -0.42 0.77
H 1.15 -2.47 0.75
H 0.20 -1.39 1.77
H 2.68 -1.01 2.09
H 2.03 0.79 -0.29
H 3.47 0.92 0.87

17
C#CC/C=N/CC=C conformer 4, 0.08 kcal/mol
C 3.18 1.83 -1.16
C 2.69 0.73 -1.10
C 2.05 -0.58 -1.02
C 0.57 -0.47 -0.83
N -0.02 -1.08 0.11
C -1.46 -0.91 0.21
C -1.81 -0.32 1.54
C -2.59 0.75 1.69
H 3.63 2.79 -1.21
H 2.46 -1.16 -0.20
H 2.25 -1.12 -1.95
H 0.03 0.17 -1.54
H -1.87 -0.29 -0.59
H -1.90 -1.91 0.13
H -1.40 -0.82 2.41
H -3.00 1.27 0.84
H -2.83 1.14 2.67